**Binding of pairs of molecules (calculated, isolated molecules, best geometry found, against the relaxed molecules far apart, ±0.4 kJ/mol)**

| pair | energy gained on contact (kJ/mol) | closest contact |
| --- | --- | --- |
| hydrogen chloride (Cl) with pyrrole (c1cc[nH]c1) | 22.0 | H···C 2.38 Å |
| CS[C@@H](C)N with acetamide (CC(N)=O) | 37.6 | H···O 2.05 Å |
| acetamide (CC(N)=O) with tetrahydrofuran (C1CCOC1) | 38.9 | H···O 1.87 Å |